Computed conformers (gas phase, atoms numbered as in the SMILES, hydrogens last, machine-learned potential, ±0.4 kJ/mol):

CC(=O)Oc1nc(C)no1

conformer: shape | ΔE (kJ/mol)
1: C1-C2-O4-C5 179°; C2-O4-C5-N6 -96° | 0.00
2: C1-C2-O4-C5 24°; C2-O4-C5-N6 31° | 10.55
3: C1-C2-O4-C5 -1°; C2-O4-C5-N6 1° | 18.43

C=CO[C@@H](/C=C/CF)c1ccc(C(F)(F)F)cc1

1: C1-C2-O3-C4 3°; C2-O3-C4-C5 165°; O3-C4-C5-C6 1°; C5-C6-C7-F8 1°; O3-C4-C9-C10 145° | 0.00
2: C1-C2-O3-C4 4°; C2-O3-C4-C5 161°; O3-C4-C5-C6 128°; C5-C6-C7-F8 0°; O3-C4-C9-C10 149° | 0.01
3: C1-C2-O3-C4 4°; C2-O3-C4-C5 162°; O3-C4-C5-C6 126°; C5-C6-C7-F8 -1°; O3-C4-C9-C10 149° | 0.09
4: C1-C2-O3-C4 3°; C2-O3-C4-C5 165°; O3-C4-C5-C6 0°; C5-C6-C7-F8 121°; O3-C4-C9-C10 143° | 1.63
5: C1-C2-O3-C4 3°; C2-O3-C4-C5 165°; O3-C4-C5-C6 -123°; C5-C6-C7-F8 -1°; O3-C4-C9-C10 -33° | 1.86

CCO[C@@H]1C[C@@H](F)C[C@H]2NCC[C@@](/N=C/C3CC3)(N(N)/C=N\O)[C@H]21

1: C1-C2-O3-C4 -178°; C2-O3-C4-C5 -148°; C12-C13-N14-C15 -58°; N14-C15-C16-C17 -21°; C12-C13-N19-N20 -171°; O3 on C4 axial; F7 on C6 equatorial; N10 on C9 equatorial; C13 on C24 axial; C8 on C9 axial; N14 on C13 equatorial; N19 on C13 axial; C4 on C24 equatorial; hydrogen bond N20-H···O23 2.08 Å | 0.00
2: C1-C2-O3-C4 -179°; C2-O3-C4-C5 -81°; C12-C13-N14-C15 -64°; N14-C15-C16-C17 -22°; C12-C13-N19-N20 -165°; O3 on C4 axial; F7 on C6 equatorial; N10 on C9 equatorial; C13 on C24 axial; C8 on C9 axial; N14 on C13 equatorial; N19 on C13 axial; C4 on C24 equatorial | 6.39
3: C1-C2-O3-C4 -170°; C2-O3-C4-C5 -76°; C12-C13-N14-C15 141°; N14-C15-C16-C17 -146°; C12-C13-N19-N20 -56°; hydrogen bond N20-H···O23 2.13 Å | 18.79
4: C1-C2-O3-C4 175°; C2-O3-C4-C5 56°; C12-C13-N14-C15 98°; N14-C15-C16-C17 -140°; C12-C13-N19-N20 1°; hydrogen bond N20-H···O23 2.11 Å | 21.43

CCO[C@@H]1C[C@@H](F)C[C@H]2NCC[C@](/N=C\C3CC3)(N(N)/C=N/O)[C@H]21

1: C1-C2-O3-C4 180°; C2-O3-C4-C5 -86°; C12-C13-N14-C15 -169°; N14-C15-C16-C17 -165°; C12-C13-N19-N20 -139° | 0.00
2: C1-C2-O3-C4 -179°; C2-O3-C4-C5 -89°; C12-C13-N14-C15 -156°; N14-C15-C16-C17 -88°; C12-C13-N19-N20 55° | 9.66
3: C1-C2-O3-C4 179°; C2-O3-C4-C5 -151°; C12-C13-N14-C15 -67°; N14-C15-C16-C17 148°; C12-C13-N19-N20 155° | 23.18
4: C1-C2-O3-C4 -79°; C2-O3-C4-C5 -85°; C12-C13-N14-C15 -65°; N14-C15-C16-C17 151°; C12-C13-N19-N20 -57° | 47.24

CCO[C@@H]1C[C@H](F)C[C@@H]2NCC[C@@](/N=C\C3CC3)(N(N)/C=N\O)[C@H]21

1: C1-C2-O3-C4 -84°; C2-O3-C4-C5 -76°; C12-C13-N14-C15 -60°; N14-C15-C16-C17 138°; C12-C13-N19-N20 -46°; hydrogen bond N20-H···O23 2.10 Å | 0.00
2: C1-C2-O3-C4 -177°; C2-O3-C4-C5 -158°; C12-C13-N14-C15 85°; N14-C15-C16-C17 137°; C12-C13-N19-N20 -168°; hydrogen bond N20-H···O23 2.02 Å | 3.95
3: C1-C2-O3-C4 -167°; C2-O3-C4-C5 -76°; C12-C13-N14-C15 176°; N14-C15-C16-C17 -145°; C12-C13-N19-N20 56°; hydrogen bond N20-H···O23 2.17 Å | 10.20
4: C1-C2-O3-C4 -179°; C2-O3-C4-C5 -159°; C12-C13-N14-C15 124°; N14-C15-C16-C17 150°; C12-C13-N19-N20 -41°; hydrogen bond N20-H···O23 2.10 Å | 10.72

COOc1ccc(-c2ccccc2)cc1

1: C1-O2-O3-C4 99°; O2-O3-C4-C5 -173°; C6-C7-C8-C9 -38° | 0.00
2: C1-O2-O3-C4 -170°; O2-O3-C4-C5 4°; C6-C7-C8-C9 142° | 1.00